Effects of one substituent, calculated (isolated molecules, 298.15 K, machine-learned potential, ±0.5 kcal/mol):

**Bond dissociation enthalpy**

substituent: molecule, product, bond dissociation enthalpy (kcal/mol)
cyano: N#CCOC(=O)C(O)C(F)(F)F, N#C[CH]OC(=O)C(O)C(F)(F)F + [H], 92.0
carboxy: O=C(O)COC(=O)C(O)C(F)(F)F, O=C(O)[CH]OC(=O)C(O)C(F)(F)F + [H], 95.2
aminomethyl: NCCOC(=O)C(O)C(F)(F)F, NC[CH]OC(=O)C(O)C(F)(F)F + [H], 99.3
isopropyl: CC(C)COC(=O)C(O)C(F)(F)F, CC(C)[CH]OC(=O)C(O)C(F)(F)F + [H], 99.3
trifluoromethyl: O=C(OCC(F)(F)F)C(O)C(F)(F)F, O=C(O[CH]C(F)(F)F)C(O)C(F)(F)F + [H], 101.3

**Deprotonation enthalpy**

substituent: molecule, product, deprotonation enthalpy (kcal/mol)
cyano: N#Cc1cccc(NC(=O)CF)c1, N#Cc1cccc(NC(=O)[CH-]F)c1, 358.1
carbamoyl: NC(=O)c1cccc(NC(=O)CF)c1, NC(=O)c1cccc(NC(=O)[CH-]F)c1, 360.6
fluoro: O=C(CF)Nc1cccc(F)c1, O=C([CH-]F)Nc1cccc(F)c1, 363.7
H: O=C(CF)Nc1ccccc1, O=C([CH-]F)Nc1ccccc1, 367.4
ethyl: CCc1cccc(NC(=O)CF)c1, CCc1cccc(NC(=O)[CH-]F)c1, 367.5

**Proton affinity**

substituent: molecule, product, proton affinity (kcal/mol)
acetoxy: CC(=O)Oc1cncc(C(F)(F)F)c1, CC(=O)Oc1c[nH+]cc(C(F)(F)F)c1, 215.4
methoxy: COc1cncc(C(F)(F)F)c1, COc1c[nH+]cc(C(F)(F)F)c1, 217.1
phenyl: FC(F)(F)c1cncc(-c2ccccc2)c1, FC(F)(F)c1c[nH+]cc(-c2ccccc2)c1, 218.4
isopropyl: CC(C)c1cncc(C(F)(F)F)c1, CC(C)c1c[nH+]cc(C(F)(F)F)c1, 218.4
hydroxymethyl: OCc1cncc(C(F)(F)F)c1, OCc1c[nH+]cc(C(F)(F)F)c1, 218.6